Computed geometry (isolated molecules, Å, at the energy minimum):

37
C10H13BBrN7O3S2
H 0.2573 -2.9295 -4.4603
H 0.2402 0.4934 3.2824
H 0.4560 2.3435 -1.7961
C 0.2654 -0.4790 2.8127
C -0.2128 2.1700 -0.9551
N 0.3970 -2.9372 1.8046
H 0.0087 2.8789 -0.1634
S 3.6292 3.4706 1.7705
N 2.1188 3.2593 2.4043
N -0.7181 0.4218 0.7647
C 0.0186 -1.7124 -1.4485
N 0.8621 -2.6838 3.0099
C -0.0083 0.7365 -0.4724
B -1.8585 1.1102 1.3114
O -0.3117 -2.4768 -2.5826
S 1.8356 0.4883 -0.2768
H 1.1078 -1.7583 -1.2977
C 0.3810 -2.1106 -3.7583
O -2.3937 0.5420 2.4400
H -3.1345 1.0146 2.8164
N 1.5087 2.3225 1.7505
H -0.0294 -1.2020 -4.2054
H 0.1760 0.1447 -2.5175
H -3.1609 2.5640 1.1344
C -0.1497 -1.9659 1.0553
O -2.3614 2.2372 0.7241
N 0.7866 -1.4698 3.5328
H -1.2369 2.3253 -1.2721
N 3.5050 2.3575 0.6063
C -0.3387 -0.2332 -1.6365
C -0.6764 -2.3872 -0.2775
H -1.7477 -2.1853 -0.3378
C -0.2117 -0.6642 1.5250
H -0.5220 -3.4589 -0.3744
H 1.4472 -1.9669 -3.5586
Br -2.2302 -0.0876 -2.0943
C 2.3016 1.8283 0.7402
SMILES: CO[C@@H]1Cc2nnncc2N(B(O)O)[C@@](C)(Sc2nnsn2)[C@@H]1Br

37
C10H13BBrN7O3S2
H 2.0389 3.7203 0.6504
C -0.7158 -0.6750 0.0802
O 0.1606 2.9840 0.1161
O -1.0957 -1.7570 -2.9557
H 0.9860 -2.5904 -3.6870
H 2.4364 2.0017 -0.5510
H 0.8696 3.5542 1.9786
H 0.6170 -0.6134 1.8203
O 1.1638 -2.3157 -2.7861
S -2.3140 -1.5436 -0.2567
H -1.1058 -0.6199 2.2001
C -0.8210 0.8553 -0.0781
N -3.3173 0.2255 1.6150
N -5.6226 -0.5059 1.2621
C -0.3486 -1.0206 1.5306
H 0.6594 4.8281 0.7559
C 1.5821 -1.2670 -0.4126
C 0.4724 1.6145 0.2281
H -0.3100 -2.1024 1.6381
H -1.5793 1.2294 0.6018
C -3.5018 -0.7149 0.7131
H 0.7234 1.3989 1.2745
Br -1.4738 1.3653 -1.8409
N 3.5483 -2.3499 0.3677
H 1.8659 -3.3903 -0.1960
C 0.9844 3.8059 0.9209
H 1.3365 1.2275 -1.6976
S -4.7936 0.5823 2.1923
B 0.0433 -1.7739 -2.2175
H -1.8205 -1.2474 -2.5872
C 2.2735 -0.0722 -0.2885
N 4.1367 -1.1757 0.5199
C 2.2964 -2.4042 -0.0897
N 3.5268 -0.0530 0.1879
N 0.2318 -1.3022 -0.8555
C 1.6646 1.2430 -0.6565
N -4.7981 -1.1412 0.5027
SMILES: CO[C@@H]1Cc2nnncc2N(B(O)O)[C@](C)(Sc2nnsn2)[C@@H]1Br

24
C8H9F3N2OS
C -2.7142 1.0979 -0.8922
S 1.9153 -1.9580 -2.4811
C -0.5762 1.1640 0.1191
C 1.3393 -1.6165 1.9657
H 1.1130 1.9652 -0.9342
H -2.9786 2.0519 -0.4276
C 0.3103 1.2485 -1.1223
H -3.5948 0.4648 -0.9370
C 0.9627 -1.1473 -0.4655
N 1.5108 -2.2539 -0.9363
H -0.8502 2.1772 0.4340
H -0.2412 1.6135 -1.9866
H -0.5227 -1.5580 0.9939
F 1.4357 -2.9377 1.8511
F 0.8873 -1.3608 3.2034
C 0.4173 -1.0081 0.9284
F 2.5767 -1.1098 1.8900
H 1.1081 0.9796 1.4236
C 0.8938 -0.0943 -1.4207
H -2.3633 1.2842 -1.9094
N 1.3951 -0.4202 -2.5994
O -1.7533 0.4129 -0.1169
H -0.4294 0.5369 2.1659
C 0.1585 0.4682 1.2539
SMILES: CO[C@@H]1Cc2nsnc2[C@@H](C(F)(F)F)C1

24
C8H9F3N2OS
C -1.1797 1.0891 -0.7170
N -0.3019 3.1092 -0.0589
H -1.6215 -3.0064 1.2822
O -0.1064 -2.3991 0.0064
H -0.7509 -0.8716 1.2199
H -2.0601 -2.9727 -0.4413
F 3.3517 1.0596 0.8381
H 0.8788 1.1588 1.6974
H -2.2523 -0.7383 -0.7275
H 1.7383 -0.9258 0.8358
C 1.0134 1.0970 0.6148
C -1.2225 -0.4006 -0.8302
H -0.8659 -0.7121 -1.8150
C 1.0669 -0.3722 0.1840
F 2.5622 1.8990 -0.9831
C -0.3066 -1.0206 0.2240
S -1.6828 3.4063 -0.8580
C -0.1364 1.7970 -0.0577
N -2.1184 1.8802 -1.2105
C -1.2545 -3.1796 0.2661
H 1.4558 -0.4468 -0.8340
H -0.9585 -4.2192 0.1657
C 2.3395 1.7771 0.3301
F 2.4118 2.9915 0.8686
SMILES: CO[C@@H]1Cc2nsnc2[C@H](C(F)(F)F)C1

31
C10H16N2O3
H 0.2252 2.0542 -1.4390
C 0.6726 -2.7048 -0.9061
H 0.4551 -3.7642 -0.7584
H -2.5520 -0.2286 -3.1852
C 1.9645 -0.5046 2.0278
H -2.3580 1.4124 -2.5449
H 1.9675 -1.5929 1.9992
H -0.1427 -1.5616 -2.2478
C 0.6208 1.5461 1.6273
C 0.1521 2.3668 0.6638
C -0.0967 -1.8875 0.1186
H -1.7421 0.3808 0.1747
C -2.3839 0.3531 -2.2841
C 0.6197 0.0578 1.5773
O 0.3607 -2.3835 -2.2474
H 1.1585 -0.2290 -0.4781
C -0.8530 0.4643 -0.4669
C 0.2674 -0.3898 0.1418
H 2.7602 -0.1418 1.3766
N 0.9492 3.5649 2.3398
N 1.0998 2.3573 2.6335
H 2.1883 -0.1871 3.0442
O -1.1528 -0.0811 -1.7389
O 0.3191 3.6324 1.0333
H 1.7463 -2.5641 -0.7380
H -0.1602 -0.3180 2.2487
C -0.4744 1.9450 -0.6074
H -1.3484 2.5588 -0.8233
H 0.1057 -2.3226 1.0992
H -1.1676 -2.0086 -0.0600
H -3.2009 0.1760 -1.5805
SMILES: CO[C@@H]1Cc2onnc2[C@H](C)[C@H]1CCO

34
C9H11F3N4O6S
O 1.9369 1.9132 -0.6443
S 0.5967 2.0882 2.1237
N -1.9105 0.5191 -0.4852
H -3.0200 0.2420 1.2887
C 1.9208 0.7058 -0.5363
F -1.0619 -3.7277 1.1790
H -2.1888 -1.2194 0.6667
C 1.2173 -1.2036 0.7541
H 0.4180 -1.7125 -2.3032
H 3.2976 -0.9683 -0.8439
C 0.1619 -3.2328 1.2661
F 0.9862 -4.0134 0.6030
C -2.5006 2.9323 0.8818
H -0.2997 1.6758 -1.1825
O -1.0095 0.2041 1.6097
N 0.9432 0.0834 0.2547
H 3.5551 0.5031 -1.8183
O 0.0891 -1.9710 0.7223
C 2.8102 -0.1688 -1.3986
F 0.5171 -3.2017 2.5367
H 1.3629 2.7523 1.2513
H -2.7234 3.9904 0.9627
O -1.4462 2.8340 -0.0688
C -0.0914 0.9642 0.8837
C -2.1299 -0.1429 0.7986
H -3.3850 2.4061 0.5214
O 1.3371 -1.8534 -2.0335
N 1.9916 -0.6674 -2.5000
N -1.4927 -0.9949 -2.4325
H 2.6222 -0.9998 -3.2211
O 2.2812 -1.5887 1.1204
C -1.6786 -0.2931 -1.5261
C -0.9066 1.5905 -0.2893
H -2.2003 2.5550 1.8590
SMILES: CO[C@@H]1N(C#N)CO[C@@]1(S)N(C(=O)CNO)C(=O)OC(F)(F)F